# Computed bond strengths of NC(=O)C1=CC(F)C1 (gas phase, 298.15 K, ±0.5 kcal/mol)

bond  radicals formed            bond dissociation enthalpy (kcal/mol)
C-H   NC(=O)C1=[C]C(F)C1 + [H]   112.3
N-H   [NH]C(=O)C1=CC(F)C1 + [H]  111.7
C-F   NC(=O)C1=C[CH]C1 + [F]     101.7
C-C   N[C]=O + FC1C=[C]C1        100.1
C-N   [NH2] + O=[C]C1=CC(F)C1    98.8
C-H   NC(=O)C1=CC(F)[CH]1 + [H]  93.1
C-H   NC(=O)C1=C[C](F)C1 + [H]   88.6